Computed bond strengths of [N-]=[N+]=NC(=O)CC=CCCN (isolated molecules, 298.15 K, from a machine-learned potential, ±2 kJ/mol)

bond  radicals formed                                     bond dissociation enthalpy (kJ/mol)
C-N   [N]=[N+]=[N-] + NCCC=CC[C]=O                        330
C-C   [N-]=[N+]=N[C]=O + [CH2]C=CCCN                      318
C-C   [CH2]C(=O)N=[N+]=[N-] + [CH]=CCCN                   406
C-C   [CH]=CCC(=O)N=[N+]=[N-] + [CH2]CN                   431
C-C   [CH2]C=CCC(=O)N=[N+]=[N-] + [CH2]N                  290
C-N   [CH2]CC=CCC(=O)N=[N+]=[N-] + amino radical ([NH2])  365
C-H   [N-]=[N+]=NC(=O)[CH]C=CCCN + hydrogen atom ([H])    337
C-H   [N-]=[N+]=NC(=O)C[C]=CCCN + hydrogen atom ([H])     457
C-H   [N-]=[N+]=NC(=O)CC=[C]CCN + hydrogen atom ([H])     452
C-H   [N-]=[N+]=NC(=O)CC=C[CH]CN + hydrogen atom ([H])    366
C-H   [N-]=[N+]=NC(=O)CC=CC[CH]N + hydrogen atom ([H])    382
N-H   [N-]=[N+]=NC(=O)CC=CCC[NH] + hydrogen atom ([H])    423